**Bonds broken and formed (calculated, isolated molecules, 298.15 K, bond dissociation enthalpies in kJ/mol, from a machine-learned potential, ±2 kJ/mol)**

O=CCCC1CC1 + OO → OC1CC1 + O=CCCO: ΔH -208 kJ/mol
  broken: C-C in O=CCCC1CC1 412, O-O in OO 210
  formed: C-O in OC1CC1 430, C-O in O=CCCO 400